Reaction enthalpies from bond strengths, computed (isolated molecules, 298.15 K, bond dissociation enthalpies in kJ/mol, machine-learned potential, ±1.8 kJ/mol):

N#CC(N)CCl + hydrogen, [H][H] → N#CCN + chloromethane, CCl
Broken: C-C in N#CC(N)CCl 299.5, H-H in hydrogen, [H][H] 435.4
Formed: C-H in N#CCN 350.9, C-H in chloromethane, CCl 414.8
ΔH = 734.9 - 765.7 = -30.8 kJ/mol

C=CCC(C=C)=NO + methane, C → propene, C=CC + C=CCC=NO
Broken: C-C in C=CCC(C=C)=NO 460.9, C-H in methane, C 438.0
Formed: C-C in propene, C=CC 423.0, C-H in C=CCC=NO 437.9
ΔH = 898.9 - 860.9 = 38.0 kJ/mol

Nc1nnns1 + hydrogen chloride, Cl → Clc1nnns1 + ammonia, N
Broken: C-N in Nc1nnns1 463.9, Cl-H in hydrogen chloride, Cl 431.1
Formed: C-Cl in Clc1nnns1 394.2, N-H in ammonia, N 448.6
ΔH = 895.0 - 842.8 = 52.2 kJ/mol